Reaction energies, computed (gas phase, 298.15 K, machine-learned potential, ±0.8 kcal/mol):

| reaction | type | ΔH (kcal/mol) |
| --- | --- | --- |
| COC(=O)N1CCC1N + O (water) -> CO (methanol) + NC1CCN1C(=O)O | hydrolysis of the C(=O)-O bond | 4.3 |
| COC(=O)N1CCC1N + ClCl (chlorine) -> COC(=O)N1C(N)CC1Cl + Cl (hydrogen chloride) | chlorination of a saturated carbon | -31.8 |
| COC(=O)N1CCCC(C(=O)O)C1 -> COC(=O)N1CCCCC1 + O=C=O (carbon dioxide) | loss of carbon dioxide | -5.9 |
| COC(=O)N1CCCC(C(=O)O)C1 + CO (methanol) -> COC(=O)C1CCCN(C(=O)OC)C1 + O (water) | esterification with methanol | -5.0 |
| COC(=O)N1CCOC1 + ClCl (chlorine) -> O=C(OCCl)N1CCOC1 + Cl (hydrogen chloride) | chlorination of a saturated carbon | -29.0 |
| COC(=O)N1CCOC1 + O (water) -> CO (methanol) + O=C(O)N1CCOC1 | hydrolysis of the C(=O)-O bond | 4.3 |
| COC(=O)NC(=O)C1C(N)CCCC1SC + O (water) -> CO (methanol) + CSC1CCCC(N)C1C(=O)NC(=O)O | hydrolysis of the C(=O)-O bond | 1.0 |
| COC(=O)NC(=O)C1C(N)CCCC1SC + ClCl (chlorine) -> COC(=O)NC(=O)C1C(N)CCCC1(Cl)SC + Cl (hydrogen chloride) | chlorination of a saturated carbon | -26.3 |
| COC(=O)NC(=O)C1CCCCC1OC(F)(F)F + O (water) -> CO (methanol) + O=C(O)NC(=O)C1CCCCC1OC(F)(F)F | hydrolysis of the C(=O)-O bond | 2.4 |
| COC(=O)NC(=O)C1CCCCC1OC(F)(F)F + ClCl (chlorine) -> COC(=O)NC(=O)C1C(Cl)CCCC1OC(F)(F)F + Cl (hydrogen chloride) | chlorination of a saturated carbon | -25.6 |
| COC(=O)NC(=O)c1n[nH]nc1N(C)C1CCCCCCC1 + ClCl (chlorine) -> COC(=O)NC(=O)c1n[nH]nc1N(C)C1CCCCCC(Cl)C1 + Cl (hydrogen chloride) | chlorination of a saturated carbon | -27.6 |
| COC(=O)NC(=O)c1n[nH]nc1N(C)C1CCCCCCC1 + O (water) -> CN(c1n[nH]nc1C(=O)NC(=O)O)C1CCCCCCC1 + CO (methanol) | hydrolysis of the C(=O)-O bond | -0.4 |
| COC(=O)NC1CCS1 + OO (hydrogen peroxide) -> COC(=O)NC1CCS1=O + O (water) | oxidation of the sulfur atom with hydrogen peroxide | -52.7 |
| COC(=O)NC1CCS1 + O (water) -> CO (methanol) + O=C(O)NC1CCS1 | hydrolysis of the C(=O)-O bond | 4.4 |
| COC(=O)NS(=O)(=O)C1CCOCN1 + O (water) -> CO (methanol) + O=C(O)NS(=O)(=O)C1CCOCN1 | hydrolysis of the C(=O)-O bond | 5.2 |
| COC(=O)NS(=O)(=O)C1CCOCN1 + ClCl (chlorine) -> COC(=O)NS(=O)(=O)C1(Cl)CCOCN1 + Cl (hydrogen chloride) | chlorination of a saturated carbon | -27.2 |